A molecule relaxed and distorted, calculated positions (Å). Atoms in the order of the SMILES, hydrogens last

C=C[C@H](CO)O/C=C\OC(F)(F)F

Relaxed:
{"atoms": ["C", "C", "C", "C", "O", "O", "C", "C", "O", "C", "F", "F", "F", "H", "H", "H", "H", "H", "H", "H", "H", "H"],
 "positions": [[-0.051, 1.279, -3.152], [0.68, 0.874, -2.115], [0.397, 1.274, -0.705], [1.525, 2.085, -0.099], [1.246, 2.449, 1.232], [0.29, 0.12, 0.147], [-0.81, -0.64, -0.062], [-1.154, -1.619, 0.767], [-0.373, -1.872, 1.886], [-0.83, -2.841, 2.696], [-0.92, -4.02, 2.074], [0.011, -2.96, 3.703], [-2.043, -2.569, 3.182], [0.197, 0.994, -4.164], [-0.912, 1.919, -3.011], [1.539, 0.227, -2.263], [-0.532, 1.846, -0.643], [1.648, 3.007, -0.667], [2.453, 1.508, -0.171], [1.055, 1.637, 1.709], [-1.403, -0.449, -0.946], [-2.013, -2.246, 0.601]]}

0.392 eV higher:
{"atoms": ["C", "C", "C", "C", "O", "O", "C", "C", "O", "C", "F", "F", "F", "H", "H", "H", "H", "H", "H", "H", "H", "H"],
 "positions": [[-0.052, 1.243, -3.165], [0.701, 0.872, -2.105], [0.377, 1.245, -0.706], [1.545, 2.111, -0.123], [1.232, 2.422, 1.231], [0.28, 0.109, 0.118], [-0.783, -0.631, -0.065], [-1.118, -1.642, 0.786], [-0.37, -1.862, 1.905], [-0.824, -2.864, 2.731], [-0.924, -4.004, 2.035], [0.038, -2.963, 3.689], [-2.083, -2.564, 3.18], [0.206, 0.965, -4.178], [-0.911, 1.894, -3.055], [1.535, 0.254, -2.293], [-0.578, 1.814, -0.647], [1.641, 3.021, -0.635], [2.468, 1.496, -0.162], [1.06, 1.615, 1.711], [-1.431, -0.446, -0.939], [-1.968, -2.223, 0.573]]}